Calculated bond dissociation enthalpies (gas phase, 298.15 K, ±0.02 eV)

**C=Cc1cc(NC(C)=O)ccn1**

| bond | radicals formed | bond dissociation enthalpy (eV) |
| --- | --- | --- |
| C-C | [CH]=C + CC(=O)Nc1c[c]ncc1 | 4.890 |
| C-N | C=Cc1c[c]ccn1 + CC([NH])=O | 4.786 |
| C-N | C=Cc1cc([NH])ccn1 + C[C]=O | 3.756 |
| C-C | C=Cc1cc(N[C]=O)ccn1 + [CH3] | 3.835 |
| C-H | [CH]=Cc1cc(NC(C)=O)ccn1 + [H] | 4.825 |
| C-H | C=[C]c1cc(NC(C)=O)ccn1 + [H] | 4.788 |
| C-H | C=Cc1[c]c(NC(C)=O)ccn1 + [H] | 4.907 |
| N-H | C=Cc1cc([N]C(C)=O)ccn1 + [H] | 4.360 |
| C-H | [CH2]C(=O)Nc1ccnc(C=C)c1 + [H] | 4.250 |
| C-H | C=Cc1cc(NC(C)=O)[c]cn1 + [H] | 4.941 |
| C-H | C=Cc1cc(NC(C)=O)c[c]n1 + [H] | 4.637 |

**COc1ccc2c(C=O)c[nH]c2c1**

| bond | radicals formed | bond dissociation enthalpy (eV) |
| --- | --- | --- |
| C-O | [CH3] + [O]c1ccc2c(C=O)c[nH]c2c1 | 2.698 |
| C-O | C[O] + O=Cc1c[nH]c2c[c]ccc12 | 4.405 |
| C-C | COc1ccc2[c]c[nH]c2c1 + [CH]=O | 4.724 |
| C-H | [CH2]Oc1ccc2c(C=O)c[nH]c2c1 + [H] | 4.225 |
| C-H | COc1[c]cc2c(C=O)c[nH]c2c1 + [H] | 4.899 |
| C-H | COc1c[c]c2c(C=O)c[nH]c2c1 + [H] | 4.968 |
| C-H | COc1ccc2c([C]=O)c[nH]c2c1 + [H] | 3.904 |
| C-H | COc1ccc2c(C=O)[c][nH]c2c1 + [H] | 5.188 |
| N-H | COc1ccc2c(c1)[N]C=C2C=O + [H] | 3.961 |
| C-H | COc1[c]c2[nH]cc(C=O)c2cc1 + [H] | 4.943 |